**Electron affinities of radicals (computed, isolated molecules, 298.15 K, machine-learned potential, ±0.5 kcal/mol)**

| radical | anion | electron affinity (kcal/mol) |
| --- | --- | --- |
| CS[CH]C(=O)C1CC1 | CS[CH-]C(=O)C1CC1 | 42.3 |
| CSCC(=O)[C]1CC1 | CSCC(=O)[C-]1CC1 | 43.9 |
| CSC(=O)[CH]c1ccco1 | CSC(=O)[CH-]c1ccco1 | 47.3 |
| [CH2]S(=O)CC(=O)SC | [CH2-]S(=O)CC(=O)SC | 47.5 |
| [CH2]C(=O)SC | [CH2-]C(=O)SC | 47.9 |
| CSC(=O)[CH]S(C)=O | CSC(=O)[CH-]S(C)=O | 64.8 |